Conformers, computed (isolated molecules, atoms numbered as in the SMILES, hydrogens last, ±0.4 kJ/mol):

FC(F)(F)c1ccc(Oc2ncon2)cc1

conformer  shape                                                    ΔE (kJ/mol)
1          F1-C2-C5-C6 -30°; C7-C8-O9-C10 60°; C8-O9-C10-N11 -177°  0.00
2          F1-C2-C5-C6 -34°; C7-C8-O9-C10 43°; C8-O9-C10-N11 32°    2.11

FC(F)(F)c1ccc2cccc(Oc3ccncc3)c2c1

conformer  shape                                                        ΔE (kJ/mol)
1          F1-C2-C5-C6 62°; C11-C12-O13-C14 102°; C12-O13-C14-C15 -5°   0.00
2          F1-C2-C5-C6 -179°; C11-C12-O13-C14 64°; C12-O13-C14-C15 17°  1.88

FC(F)(F)c1cccc(/C=C/c2c[nH]c(S)n2)c1

conformer  shape                                                                               ΔE (kJ/mol)
1          F1-C2-C5-C6 82°; C8-C9-C10-C11 173°; C10-C11-C12-C13 180°; N14-C15-S16-H26 167°     0.00
2          F1-C2-C5-C6 -19°; C8-C9-C10-C11 2°; C10-C11-C12-C13 -179°; N14-C15-S16-H26 -174°    0.73
3          F1-C2-C5-C6 78°; C8-C9-C10-C11 -175°; C10-C11-C12-C13 -180°; N14-C15-S16-H26 -126°  0.76
4          F1-C2-C5-C6 30°; C8-C9-C10-C11 -1°; C10-C11-C12-C13 179°; N14-C15-S16-H26 173°      0.76
5          F1-C2-C5-C6 87°; C8-C9-C10-C11 165°; C10-C11-C12-C13 -16°; N14-C15-S16-H26 179°     8.18

FC(F)(F)c1cccc(/C=C\c2c[nH]c(S)n2)c1

conformer  shape                                                                              ΔE (kJ/mol)
1          F1-C2-C5-C6 143°; C8-C9-C10-C11 140°; C10-C11-C12-C13 176°; N14-C15-S16-H26 -162°  0.00
2          F1-C2-C5-C6 147°; C8-C9-C10-C11 120°; C10-C11-C12-C13 -14°; N14-C15-S16-H26 175°   1.24
3          F1-C2-C5-C6 -135°; C8-C9-C10-C11 130°; C10-C11-C12-C13 -9°; N14-C15-S16-H26 172°   1.38
4          F1-C2-C5-C6 29°; C8-C9-C10-C11 68°; C10-C11-C12-C13 12°; N14-C15-S16-H26 179°      2.46
5          F1-C2-C5-C6 81°; C8-C9-C10-C11 61°; C10-C11-C12-C13 16°; N14-C15-S16-H26 180°      2.65

FC(F)(F)c1cccc(/C=N/c2ccccn2)c1

conformer  shape                                                        ΔE (kJ/mol)
1          F1-C2-C5-C6 51°; C8-C9-C10-N11 180°; C10-N11-C12-C13 162°    0.00
2          F1-C2-C5-C6 -151°; C8-C9-C10-N11 0°; C10-N11-C12-C13 -165°   0.06
3          F1-C2-C5-C6 27°; C8-C9-C10-N11 -180°; C10-N11-C12-C13 -167°  0.21

FC(F)(F)c1cccc(CCCc2nn[nH]n2)n1

conformer  shape                                                                                                  ΔE (kJ/mol)
1          F1-C2-C5-C6 119°; C8-C9-C10-C11 108°; C9-C10-C11-C12 -64°; C10-C11-C12-C13 -65°; C11-C12-C13-N14 85°   0.00
2          F1-C2-C5-C6 126°; C8-C9-C10-C11 137°; C9-C10-C11-C12 -70°; C10-C11-C12-C13 72°; C11-C12-C13-N14 -100°  1.66
3          F1-C2-C5-C6 119°; C8-C9-C10-C11 -63°; C9-C10-C11-C12 -80°; C10-C11-C12-C13 58°; C11-C12-C13-N14 55°    2.66
4          F1-C2-C5-C6 2°; C8-C9-C10-C11 110°; C9-C10-C11-C12 -65°; C10-C11-C12-C13 -64°; C11-C12-C13-N14 -73°    3.15